Computed vibrations (gas phase, harmonic):

C#Cc1nc(C(C)=O)cs1, C7H5NOS:

Vibrational wavenumbers, cm⁻¹: 56, 110, 118, 131, 194, 198, 344, 389, 432, 471, 514, 550, 600, 616, 642, 680, 684, 722, 803, 871, 928, 990, 1046, 1087, 1159, 1245, 1350, 1398, 1465, 1476, 1480, 1524, 1753, 2174, 3055, 3127, 3172, 3264, 3460
Zero-point energy: 63.3 kcal/mol
Entropy at 298.15 K (vibrations below 60 cm^-1 counted as 60): 406.9 J/(mol K)
Rotational constants (GHz): 2.417, 0.757, 0.578

C#Cc1nc(C2CC2)cs1, C8H7NS:

Vibrational wavenumbers, cm⁻¹: 10, 114, 127, 174, 188, 358, 365, 398, 473, 523, 582, 584, 632, 675, 690, 722, 748, 790, 832, 880, 902, 925, 983, 1054, 1074, 1077, 1137, 1150, 1192, 1208, 1225, 1288, 1415, 1474, 1476, 1518, 1551, 2172, 3144, 3148, 3202, 3231, 3245, 3246, 3463
Zero-point energy: 79.1 kcal/mol
Entropy at 298.15 K (vibrations below 60 cm^-1 counted as 60): 396.3 J/(mol K)
Rotational constants (GHz): 3.083, 0.668, 0.574

C#Cc1nc(Cl)cs1, C5H2ClNS:

Vibrational wavenumbers, cm⁻¹: 124, 130, 221, 290, 386, 430, 472, 529, 572, 640, 661, 681, 722, 748, 875, 927, 1110, 1170, 1304, 1450, 1504, 2174, 3272, 3461
Zero-point energy: 34.1 kcal/mol
Entropy at 298.15 K (vibrations below 60 cm^-1 counted as 60): 357.1 J/(mol K)
Rotational constants (GHz): 3.295, 0.920, 0.719

C#Cc1nc(N(C)C)cs1, C7H8N2S:

Vibrational wavenumbers, cm⁻¹: 63, 117, 119, 167, 204, 220, 260, 324, 368, 391, 435, 479, 557, 571, 578, 628, 667, 674, 723, 742, 882, 918, 1024, 1084, 1129, 1143, 1179, 1186, 1256, 1312, 1383, 1444, 1462, 1487, 1497, 1503, 1512, 1523, 1585, 2170, 2972, 2986, 3086, 3101, 3136, 3171, 3273, 3463
Zero-point energy: 86.0 kcal/mol
Entropy at 298.15 K (vibrations below 60 cm^-1 counted as 60): 413.3 J/(mol K)
Rotational constants (GHz): 2.413, 0.757, 0.585